# Computed geometry (isolated molecules, Å, at the energy minimum)

23
C11H10FN
C -0.164 -1.364 3.245
H -1.401 -3.202 3.728
H 0.505 0.552 3.728
H 1.657 -0.416 2.828
H 0.818 -1.757 -1.464
C 0.838 -0.387 -3.108
C -0.091 0.111 -0.927
C 0.598 -0.164 2.910
F 0.757 1.260 -4.780
H -0.434 2.754 -3.049
C 0.479 0.883 -3.519
N -1.275 0.533 1.265
C 0.140 0.491 1.622
C -0.163 1.776 -2.680
H 1.329 -1.056 -3.799
C -0.354 -0.305 0.473
H -1.796 -0.070 1.895
H -0.414 -1.374 0.638
C -0.448 1.381 -1.379
C -0.830 -2.338 3.493
H -0.966 2.049 -0.705
H 0.668 1.407 1.387
C 0.547 -0.766 -1.802
SMILES: C#CC[C@@H]1N[C@H]1c1ccc(F)cc1

20
C9H9NS
H 1.874 -1.636 1.266
C -0.704 -2.378 0.681
H 2.412 0.010 -0.435
C 1.151 -0.840 1.134
H -1.977 3.135 -1.172
C -0.346 1.922 -0.290
C -1.280 2.319 -1.287
H -0.234 2.384 0.678
C 0.426 0.864 -0.683
C -1.198 1.554 -2.414
H -1.321 -4.184 -0.542
H 2.522 0.528 1.813
C 1.476 0.167 0.087
H -0.921 -0.363 1.233
S 0.006 0.345 -2.269
H -0.364 -1.422 2.518
N 1.555 0.515 1.514
H -1.778 1.632 -3.317
C -1.024 -3.341 0.031
C -0.274 -1.212 1.452
SMILES: C#CC[C@@H]1N[C@@H]1c1cccs1

22
C10H10N2
H -1.205 -1.565 -0.280
H -1.317 0.554 -2.068
H -0.014 -2.664 1.644
C 0.449 -2.652 0.656
C -1.204 3.110 0.730
N -2.062 3.314 -0.272
H 4.155 -2.418 0.975
H -2.773 2.571 -2.051
C -0.391 1.054 -0.196
H 0.317 1.908 1.653
N 0.564 -0.990 -1.325
H -1.193 3.865 1.506
C 0.465 -0.151 -0.116
C -1.275 1.259 -1.250
H 0.191 -3.596 0.172
H 1.364 -0.049 0.480
C -0.131 -1.509 -0.151
C 1.900 -2.575 0.799
C -0.357 2.012 0.813
C 3.099 -2.482 0.883
H 1.498 -1.387 -1.362
C -2.079 2.391 -1.239
SMILES: C#CC[C@@H]1N[C@H]1c1ccncc1

25
C9H15N
C -0.557 -2.486 0.419
C 1.508 1.786 0.815
C 0.531 1.975 -0.306
H -0.622 -0.904 -1.943
C 0.383 0.949 -1.379
C -0.068 -0.441 -1.131
H 0.117 1.358 -2.348
C -0.429 -0.956 0.223
N 1.356 -0.156 -1.393
C -1.764 -2.218 1.344
H -2.166 0.020 1.307
H -2.612 -2.897 1.287
H 2.560 2.544 -0.973
H 0.299 -3.021 0.824
H -2.576 -0.867 -0.175
H -1.450 -2.127 2.382
H -0.873 -2.965 -0.509
H 1.710 3.846 -0.017
H 1.590 -0.395 -2.348
H 0.237 -0.536 0.973
C -1.901 -0.830 0.681
H 1.226 2.146 1.793
H 2.098 0.883 0.794
C 1.790 2.797 -0.259
H -0.386 2.497 -0.062
SMILES: C1CC([C@@H]2N[C@@H]2C2CC2)C1

23
C8H13NO
H -0.158 -0.585 -0.880
H 0.948 0.672 -2.730
H 1.567 -2.696 2.178
H 1.874 -0.899 0.268
C -0.072 0.487 -0.707
C 0.496 -2.660 2.022
H -2.334 0.572 -0.529
O 0.100 -2.313 0.688
C 0.737 0.761 0.520
H -0.087 -3.451 2.475
C 0.319 1.206 -2.021
H -1.526 2.271 -2.799
N 1.903 -0.078 0.869
C -1.186 1.350 -2.333
H -1.171 -1.239 1.992
C -0.125 -1.367 1.735
H 0.915 1.816 0.706
C 0.699 -0.122 1.707
H -1.550 0.502 -2.911
H 0.768 2.176 -1.804
C -1.463 1.153 -0.826
H 0.822 0.333 2.683
H -1.475 2.111 -0.303
SMILES: C1CC([C@@H]2N[C@@H]2[C@@H]2CO2)C1

23
C8H13NO
H 1.451 2.955 1.910
H -2.237 0.001 -1.940
H 1.011 1.455 2.746
H -0.576 2.749 0.464
H -0.361 1.326 -1.624
H -0.250 -0.816 -2.762
C 0.982 1.981 1.793
H -1.289 1.862 1.826
C -0.428 1.926 1.165
H 0.037 -3.379 0.714
H 1.257 -2.142 -1.084
C 0.008 0.647 0.414
O -0.489 -3.303 -1.344
H 2.204 0.300 0.866
H -0.228 -0.235 1.010
C -0.397 -0.855 -1.689
H 1.837 1.673 -0.198
C 1.476 1.077 0.641
C 0.174 -2.070 -1.049
N -1.680 -0.361 -1.175
C -0.533 -2.803 -0.004
C -0.466 0.451 -0.989
H -1.502 -2.437 0.308
SMILES: C1CC([C@@H]2N[C@@H]2[C@H]2CO2)C1